Calculated vibrations (gas phase, harmonic)

C=C(NC(=O)N(C(=O)OC)C1CC1)c1cccnc1, C13H15N3O3

Frequencies (harmonic, cm-1): 22, 34, 57, 62, 80, 95, 110, 129, 150, 166, 167, 201, 214, 254, 286, 328, 367, 383, 405, 413, 439, 466, 534, 558, 605, 628, 643, 711, 730, 740, 758, 770, 787, 798, 802, 827, 841, 867, 890, 929, 952, 967, 978, 1001, 1006, 1013, 1040, 1059, 1070, 1080, 1084, 1128, 1131, 1146, 1176, 1188, 1198, 1212, 1219, 1231, 1236, 1265, 1295, 1350, 1369, 1378, 1407, 1432, 1454, 1470, 1487, 1498, 1510, 1511, 1516, 1601, 1611, 1639, 1684, 1744, 1790, 3071, 3154, 3157, 3164, 3176, 3178, 3180, 3185, 3185, 3185, 3210, 3243, 3258, 3300, 3486
Zero-point energy: 7.408 eV
Entropy at 298.15 K (vibrations below 60 cm^-1 counted as 60): 570.6 J/(mol K)
Rotational constants (GHz): 0.704, 0.208, 0.172

C#CCC(=O)c1nc(OC(F)(F)F)no1, C7H3F3N2O3

Frequencies (harmonic, cm-1): 23, 40, 48, 69, 83, 135, 151, 164, 304, 308, 327, 333, 379, 411, 456, 515, 537, 559, 627, 663, 670, 693, 721, 758, 792, 807, 930, 940, 941, 973, 1012, 1077, 1091, 1227, 1236, 1268, 1311, 1324, 1380, 1431, 1441, 1565, 1618, 1792, 2195, 3051, 3086, 3466
Zero-point energy: 2.785 eV
Entropy at 298.15 K (vibrations below 60 cm^-1 counted as 60): 489.0 J/(mol K)
Rotational constants (GHz): 2.139, 0.236, 0.221

FC[C@H]1CCC=C1S, C6H9FS

Frequencies (harmonic, cm-1): 84, 114, 187, 195, 222, 249, 338, 425, 477, 606, 732, 782, 832, 847, 906, 922, 951, 1000, 1008, 1037, 1072, 1112, 1123, 1184, 1237, 1253, 1282, 1309, 1338, 1351, 1365, 1420, 1486, 1505, 1512, 1660, 2686, 3027, 3046, 3057, 3066, 3088, 3113, 3118, 3205
Zero-point energy: 3.752 eV
Entropy at 298.15 K (vibrations below 60 cm^-1 counted as 60): 375.6 J/(mol K)
Rotational constants (GHz): 2.288, 1.459, 1.112

CC(=O)O[C@H](CC#N)N(C)C, C7H12N2O2

Frequencies (harmonic, cm-1): 36, 61, 76, 95, 103, 141, 190, 228, 230, 245, 298, 341, 364, 385, 422, 455, 547, 606, 628, 746, 794, 862, 935, 967, 983, 1032, 1041, 1074, 1076, 1122, 1138, 1192, 1222, 1268, 1278, 1342, 1360, 1379, 1412, 1418, 1449, 1470, 1480, 1482, 1487, 1493, 1508, 1512, 1530, 1789, 2301, 2996, 3009, 3065, 3081, 3087, 3102, 3104, 3129, 3136, 3141, 3144, 3182
Zero-point energy: 5.193 eV
Entropy at 298.15 K (vibrations below 60 cm^-1 counted as 60): 465.4 J/(mol K)
Rotational constants (GHz): 1.272, 0.976, 0.711

CSc1c(C(=O)c2cnn[nH]2)ccc2ccccc12, C14H11N3OS

Frequencies (harmonic, cm-1): 35, 41, 62, 89, 115, 130, 133, 151, 173, 202, 217, 229, 256, 292, 380, 398, 429, 438, 494, 538, 548, 555, 617, 629, 659, 674, 699, 723, 732, 758, 772, 798, 827, 842, 854, 876, 886, 950, 973, 978, 985, 991, 999, 1006, 1022, 1046, 1081, 1091, 1141, 1157, 1164, 1179, 1206, 1231, 1250, 1283, 1329, 1348, 1356, 1383, 1393, 1406, 1457, 1459, 1473, 1492, 1497, 1541, 1592, 1602, 1636, 1666, 1725, 3052, 3148, 3150, 3178, 3182, 3189, 3200, 3202, 3210, 3275, 3645
Zero-point energy: 6.123 eV
Entropy at 298.15 K (vibrations below 60 cm^-1 counted as 60): 535.1 J/(mol K)
Rotational constants (GHz): 0.719, 0.235, 0.208

CC(=O)NCC(=O)/C=C(\N)O, C6H10N2O3

Frequencies (harmonic, cm-1): 25, 49, 54, 90, 113, 133, 178, 211, 258, 297, 346, 409, 420, 453, 506, 538, 580, 630, 651, 669, 731, 742, 759, 959, 971, 1002, 1006, 1013, 1062, 1107, 1152, 1195, 1233, 1245, 1261, 1342, 1402, 1422, 1481, 1482, 1490, 1503, 1544, 1584, 1647, 1711, 1739, 3036, 3058, 3066, 3142, 3150, 3205, 3471, 3620, 3722, 3842
Zero-point energy: 4.569 eV
Entropy at 298.15 K (vibrations below 60 cm^-1 counted as 60): 463.7 J/(mol K)
Rotational constants (GHz): 3.707, 0.406, 0.367